Bond strengths of C=C(C)c1ccc(COC)[nH]1, computed (gas phase, 298.15 K, ±0.5 kcal/mol)

bond	radicals formed	bond dissociation enthalpy (kcal/mol)
C-O	[CH2]c1ccc(C(=C)C)[nH]1 + C[O]	69.6
C-H	C=C(C)c1ccc([CH]OC)[nH]1 + [H]	82.3
C-O	C=C(C)c1ccc(C[O])[nH]1 + [CH3]	83.9
N-H	C=C(C)C1=CC=C(COC)[N]1 + [H]	88.0
C-H	[CH2]C(=C)c1ccc(COC)[nH]1 + [H]	90.0
C-C	C=[C]c1ccc(COC)[nH]1 + [CH3]	95.0
C-H	[CH2]OCc1ccc(C(=C)C)[nH]1 + [H]	96.7
C-C	C=C(C)c1cc[c][nH]1 + [CH2]OC	107.9
C-H	[CH]=C(C)c1ccc(COC)[nH]1 + [H]	112.9
C-H	C=C(C)c1[c]cc(COC)[nH]1 + [H]	119.0
C-H	C=C(C)c1c[c]c(COC)[nH]1 + [H]	119.4
C-C	C=[C]C + COCc1cc[c][nH]1	122.8